## Computed bond dissociation enthalpies (gas phase, 298.15 K, some bonds left out, ±0.5 kcal/mol)

### CC(=O)C(C)CCCN

bond  radicals formed            bond dissociation enthalpy (kcal/mol)
C-H   [CH2]C(CCCN)C(C)=O + [H]   101.4
N-H   CC(=O)C(C)CCC[NH] + [H]    100.4
C-H   CC(=O)C(C)[CH]CCN + [H]    99.4
C-H   CC(=O)C(C)C[CH]CN + [H]    99.3
C-H   [CH2]C(=O)C(C)CCCN + [H]   96.8
C-H   CC(=O)C(C)CC[CH]N + [H]    91.6
C-C   [CH2]C(C)C(C)=O + [CH2]CN  90.8
C-H   C[C](CCCN)C(C)=O + [H]     89.4
C-N   [CH2]CCC(C)C(C)=O + [NH2]  86.0
C-C   [CH3] + CC([C]=O)CCCN      84.9
C-C   [CH2]CC(C)C(C)=O + [CH2]N  82.8
C-C   C[C]=O + C[CH]CCCN         82.6
C-C   CC(=O)[CH]CCCN + [CH3]     80.9
C-C   C[CH]C(C)=O + [CH2]CCN     80.2

### CC(=O)OC(C)F

bond  radicals formed         bond dissociation enthalpy (kcal/mol)
C-F   C[CH]OC(C)=O + [F]      117.3
C-H   [CH2]C(F)OC(C)=O + [H]  104.6
C-H   C[C](F)OC(C)=O + [H]    101.9
C-H   [CH2]C(=O)OC(C)F + [H]  98.6
C-C   CC(=O)O[CH]F + [CH3]    96.2
C-O   C[C]=O + CC([O])F       96.2
C-O   CC([O])=O + C[CH]F      94.7
C-C   [CH3] + CC(F)O[C]=O     94.2

### OB(O)CN=C=S

bond  radicals formed       bond dissociation enthalpy (kcal/mol)
B-O   [OH] + O[B]CN=C=S     149.8
O-H   [O]B(O)CN=C=S + [H]   117.2
C-B   O[B]O + [CH2]N=C=S    95.0
C-H   OB(O)[CH]N=C=S + [H]  85.4
C-N   [CH2]B(O)O + [N]=C=S  70.1

### C=CCC(=O)OCSC

bond  radicals formed          bond dissociation enthalpy (kcal/mol)
C-H   [CH]=CCC(=O)OCSC + [H]   111.3
C-H   C=[C]CC(=O)OCSC + [H]    108.2
C-O   C=CC[C]=O + CSC[O]       97.0
C-C   [CH]=C + [CH2]C(=O)OCSC  96.4
C-H   [CH2]SCOC(=O)CC=C + [H]  95.9
C-H   C=CCC(=O)O[CH]SC + [H]   94.8
C-H   C=C[CH]C(=O)OCSC + [H]   81.5
C-O   C=CCC([O])=O + [CH2]SC   81.2
C-C   [CH2]C=C + CSCO[C]=O     78.2
C-S   C=CCC(=O)OC[S] + [CH3]   73.5
C-S   [CH2]OC(=O)CC=C + C[S]   72.1

### C=C(C)COC(C)=N

bond  radicals formed           bond dissociation enthalpy (kcal/mol)
C-H   [CH]=C(C)COC(C)=N + [H]   112.4
C-C   C=[C]COC(C)=N + [CH3]     101.2
N-H   C=C(C)COC(C)=[N] + [H]    98.1
C-O   C=C(C)C[O] + C[C]=N       97.9
C-C   C=[C]C + [CH2]OC(C)=N     97.5
C-H   [CH2]C(=N)OCC(=C)C + [H]  96.3
C-C   C=C(C)CO[C]=N + [CH3]     94.9
C-H   [CH2]C(=C)COC(C)=N + [H]  89.3
C-O   [CH2]C(=C)C + CC(=N)[O]   66.4

### O=C(O)CC(F)C(F)F

bond  radicals formed            bond dissociation enthalpy (kcal/mol)
C-F   O=C(O)CC(F)[CH]F + [F]     119.9
C-F   O=C(O)C[CH]C(F)F + [F]     111.8
O-H   [O]C(=O)CC(F)C(F)F + [H]   111.0
C-O   O=[C]CC(F)C(F)F + [OH]     110.3
C-H   O=C(O)CC(F)[C](F)F + [H]   102.6
C-H   O=C(O)C[C](F)C(F)F + [H]   100.4
C-H   O=C(O)[CH]C(F)C(F)F + [H]  97.7
C-C   O=C(O)C[CH]F + F[CH]F      94.4
C-C   O=[C]O + [CH2]C(F)C(F)F    93.2
C-C   [CH2]C(=O)O + F[CH]C(F)F   89.1